**Reaction energies (computed, isolated molecules, 298.15 K, ±0.6 kcal/mol)**

reaction	type	reaction enthalpy (kcal/mol)
CNC(=O)OC[N+](=O)[O-] + water (O) ⇌ methylamine (CN) + O=C(O)OC[N+](=O)[O-]	hydrolysis of the C(=O)-N bond	11.2
CNC(=O)OC[N+](=O)[O-] + chlorine (ClCl) ⇌ CNC(=O)OC(Cl)[N+](=O)[O-] + hydrogen chloride (Cl)	chlorination of a saturated carbon	-23.2
CNC(=O)OC[N+](=O)[O-] + 3 hydrogen ([H][H]) ⇌ CNC(=O)OCN + 2 water (O)	reduction of the nitro group with hydrogen	-109.9
CNC(=O)OC[N+](=O)[O-] + water (O) ⇌ CNC(=O)O + O=[N+]([O-])CO	hydrolysis of the C(=O)-O bond	0.7
CNC(=O)OC[N+](=O)[O-] + chlorine (ClCl) ⇌ O=C(NCCl)OC[N+](=O)[O-] + hydrogen chloride (Cl)	chlorination of a saturated carbon	-28.8